Bonds broken and formed, calculated (gas phase, 298.15 K, bond dissociation enthalpies in kJ/mol, ±2 kJ/mol):

C#CCC(N)CC(N)=O + hydrogen peroxide (OO) → hydroxyacetylene (C#CO) + NC(=O)CC(N)CO; broken C-C in C#CCC(N)CC(N)=O 530.6, O-O in hydrogen peroxide (OO) 209.5; formed C-O in hydroxyacetylene (C#CO) 512.3, C-O in NC(=O)CC(N)CO 403.6; ΔH 740.1 - 915.9 = -175.8 kJ/mol